Bonds broken and formed, calculated (gas phase, 298.15 K, bond dissociation enthalpies in kJ/mol, ±2 kJ/mol)

Fc1cnccc1Cl + F -> FF + Clc1ccncc1
Broken: F-C in Fc1cnccc1Cl 521.5, F-H in F 570.3
Formed: F-F in FF 160.4, C-H in Clc1ccncc1 481.2
ΔH = 1091.8 - 641.6 = 450.2 kJ/mol